**Conformers, computed (isolated molecules, atoms numbered as in the SMILES, hydrogens last, ±0.4 kJ/mol)**

**C=Cc1ccc(SC)cc1C(F)(F)F**

conformer	shape	ΔE (kJ/mol)
1	C1-C2-C3-C4 27°; C5-C6-S7-C8 179°; C9-C10-C11-F12 115°	0.0
2	C1-C2-C3-C4 29°; C5-C6-S7-C8 -2°; C9-C10-C11-F12 117°	1.1
3	C1-C2-C3-C4 130°; C5-C6-S7-C8 178°; C9-C10-C11-F12 15°	12.5
4	C1-C2-C3-C4 -115°; C5-C6-S7-C8 -4°; C9-C10-C11-F12 110°	13.9

**C=Cc1ccc(SCc2oc(C(F)F)c(Cl)c2O)c(C=C)c1**

conformer	shape	ΔE (kJ/mol)
1	C1-C2-C3-C4 8°; C5-C6-S7-C8 112°; C6-S7-C8-C9 -52°; S7-C8-C9-O10 130°; O10-C11-C12-F13 61°	0.0
2	C1-C2-C3-C4 -173°; C5-C6-S7-C8 110°; C6-S7-C8-C9 -58°; S7-C8-C9-O10 137°; O10-C11-C12-F13 -59°	0.1
3	C1-C2-C3-C4 -173°; C5-C6-S7-C8 111°; C6-S7-C8-C9 -54°; S7-C8-C9-O10 131°; O10-C11-C12-F13 59°	0.1
4	C1-C2-C3-C4 -158°; C5-C6-S7-C8 82°; C6-S7-C8-C9 52°; S7-C8-C9-O10 -86°; O10-C11-C12-F13 -119°	0.6

**C=Cc1ccc(Sc2cnccc2C(F)(F)F)cc1**

conformer	shape	ΔE (kJ/mol)
1	C1-C2-C3-C4 7°; C5-C6-S7-C8 -64°; C6-S7-C8-C9 -30°; C12-C13-C14-F15 112°	0.0
2	C1-C2-C3-C4 172°; C5-C6-S7-C8 -111°; C6-S7-C8-C9 25°; C12-C13-C14-F15 127°	0.1
3	C1-C2-C3-C4 -9°; C5-C6-S7-C8 58°; C6-S7-C8-C9 36°; C12-C13-C14-F15 127°	0.2
4	C1-C2-C3-C4 -6°; C5-C6-S7-C8 -110°; C6-S7-C8-C9 27°; C12-C13-C14-F15 129°	0.4
5	C1-C2-C3-C4 -12°; C5-C6-S7-C8 -121°; C6-S7-C8-C9 32°; C12-C13-C14-F15 128°	0.5

**C=Cc1ccc([Si](C)(C)C)c(NC(C)=O)c1**

conformer	shape	ΔE (kJ/mol)
1	C1-C2-C3-C4 173°; C5-C6-Si7-C8 1°; C6-C11-N12-C13 -164°; C11-N12-C13-C14 175°	0.0
2	C1-C2-C3-C4 -4°; C5-C6-Si7-C8 118°; C6-C11-N12-C13 178°; C11-N12-C13-C14 -176°	1.3
3	C1-C2-C3-C4 179°; C5-C6-Si7-C8 172°; C6-C11-N12-C13 -177°; C11-N12-C13-C14 179°	4.4
4	C1-C2-C3-C4 172°; C5-C6-Si7-C8 76°; C6-C11-N12-C13 62°; C11-N12-C13-C14 170°	7.3
5	C1-C2-C3-C4 -7°; C5-C6-Si7-C8 -40°; C6-C11-N12-C13 63°; C11-N12-C13-C14 168°	7.4

**C=Cc1ccc2[nH]c(O[C@@H](C)NN)c(OCC)c2c1**

conformer	shape	ΔE (kJ/mol)
1	C1-C2-C3-C4 -177°; N7-C8-O9-C10 -121°; C8-O9-C10-C11 153°; O9-C10-N12-N13 -53°; C10-N12-N13-H31 29°	0.0
2	C1-C2-C3-C4 5°; N7-C8-O9-C10 62°; C8-O9-C10-C11 123°; O9-C10-N12-N13 57°; C10-N12-N13-H31 153°	0.5
3	C1-C2-C3-C4 -6°; N7-C8-O9-C10 -175°; C8-O9-C10-C11 77°; O9-C10-N12-N13 57°; C10-N12-N13-H31 -32°	1.5
4	C1-C2-C3-C4 -4°; N7-C8-O9-C10 -150°; C8-O9-C10-C11 148°; O9-C10-N12-N13 -58°; C10-N12-N13-H31 84°	4.6
5	C1-C2-C3-C4 -176°; N7-C8-O9-C10 -134°; C8-O9-C10-C11 75°; O9-C10-N12-N13 63°; C10-N12-N13-H31 -82°	4.9

**C=Cc1ccc2c(C(=O)[C@@H]3CCCCSC3)cccc2c1**

conformer	shape	ΔE (kJ/mol)
1	C1-C2-C3-C4 0°; C6-C7-C8-O9 -43°; C7-C8-C10-C11 -70°	0.0
2	C1-C2-C3-C4 -3°; C6-C7-C8-O9 50°; C7-C8-C10-C11 -171°	0.9
3	C1-C2-C3-C4 164°; C6-C7-C8-O9 50°; C7-C8-C10-C11 -169°	4.4
4	C1-C2-C3-C4 164°; C6-C7-C8-O9 132°; C7-C8-C10-C11 -93°	7.7
5	C1-C2-C3-C4 165°; C6-C7-C8-O9 -40°; C7-C8-C10-C11 -68°	8.4